Conformers (computed, gas phase, atoms numbered as in the SMILES, hydrogens last, ±0.4 kJ/mol)

CS(=O)(=O)c1coc(S)n1

conformer: shape | energy above the lowest (kJ/mol)
1: C1-S2-C5-C6 122°; O7-C8-S9-H15 177° | 0.0
2: C1-S2-C5-C6 123°; O7-C8-S9-H15 1° | 2.0

CS(=O)(=O)c1nc(C#N)co1

1: C1-S2-C5-N6 0° | 0.0
2: C1-S2-C5-N6 -180° | 14.2

CS(=O)(=O)c1nc(C(=O)O)co1

1: C1-S2-C5-N6 0°; N6-C7-C8-O9 180°; C7-C8-O10-H16 -180° | 0.0
2: C1-S2-C5-N6 0°; N6-C7-C8-O9 0°; C7-C8-O10-H16 180° | 0.5
3: C1-S2-C5-N6 0°; N6-C7-C8-O9 -180°; C7-C8-O10-H16 0°; hydrogen bond O10-H···N6 2.17 Å | 3.2
4: C1-S2-C5-N6 -180°; N6-C7-C8-O9 180°; C7-C8-O10-H16 0°; hydrogen bond O10-H···N6 2.16 Å | 11.1
5: C1-S2-C5-N6 179°; N6-C7-C8-O9 0°; C7-C8-O10-H16 -180° | 16.5

CS(=O)(=O)c1nc(C(N)=O)co1

1: C1-S2-C5-N6 0°; N6-C7-C8-N9 0°; C7-C8-N9-H16 180° | 0.0
2: C1-S2-C5-N6 180°; N6-C7-C8-N9 0°; C7-C8-N9-H16 -179° | 7.4
3: C1-S2-C5-N6 9°; N6-C7-C8-N9 160°; C7-C8-N9-H16 -27° | 22.2